**Conformers (computed, gas phase, atoms numbered as in the SMILES, hydrogens last, from a machine-learned potential, ±0.4 kJ/mol)**

CC(C)c1cc(CN)oc1C(C)C:

| conformer | shape | relative energy (kJ/mol) |
| --- | --- | --- |
| 1 | C1-C2-C4-C5 -63°; C5-C6-C7-N8 -116°; C6-C7-N8-H24 -61°; O9-C10-C11-C12 61° | 0.0 |
| 2 | C1-C2-C4-C5 -116°; C5-C6-C7-N8 -114°; C6-C7-N8-H24 55°; O9-C10-C11-C12 60° | 5.4 |
| 3 | C1-C2-C4-C5 -63°; C5-C6-C7-N8 118°; C6-C7-N8-H24 56°; O9-C10-C11-C12 65° | 5.4 |
| 4 | C1-C2-C4-C5 -62°; C5-C6-C7-N8 -113°; C6-C7-N8-H24 -60°; O9-C10-C11-C12 -117° | 5.7 |
| 5 | C1-C2-C4-C5 -119°; C5-C6-C7-N8 -112°; C6-C7-N8-H24 -57°; O9-C10-C11-C12 63° | 10.7 |

CC(C)c1cc(N(C)C)c(C(C)C)o1:

| conformer | shape | relative energy (kJ/mol) |
| --- | --- | --- |
| 1 | C1-C2-C4-C5 -120°; C5-C6-N7-C8 -74°; C6-C10-C11-C12 -110° | 0.0 |
| 2 | C1-C2-C4-C5 123°; C5-C6-N7-C8 -27°; C6-C10-C11-C12 -124° | 0.5 |
| 3 | C1-C2-C4-C5 117°; C5-C6-N7-C8 -95°; C6-C10-C11-C12 -113° | 1.5 |
| 4 | C1-C2-C4-C5 -2°; C5-C6-N7-C8 -61°; C6-C10-C11-C12 61° | 3.5 |
| 5 | C1-C2-C4-C5 -3°; C5-C6-N7-C8 -90°; C6-C10-C11-C12 21° | 5.9 |

CC(C)c1cc(N)c([N+](=O)[O-])o1:

| conformer | shape | relative energy (kJ/mol) |
| --- | --- | --- |
| 1 | C1-C2-C4-C5 -118°; C5-C6-N7-H21 -25°; C6-C8-N9-O10 -179°; hydrogen bond N7-H···O11 2.15 Å | 0.0 |
| 2 | C1-C2-C4-C5 61°; C5-C6-N7-H21 25°; C6-C8-N9-O10 -1°; hydrogen bond N7-H···O10 2.15 Å | 4.9 |

CC(C)c1oc(Br)cc1Br:

| conformer | shape | relative energy (kJ/mol) |
| --- | --- | --- |
| 1 | C1-C2-C4-O5 -62° | 0.0 |
| 2 | C1-C2-C4-O5 -117° | 5.4 |